Reaction thermochemistry (computed, gas phase, 298.15 K, ±0.03 eV)

| reaction | type | ΔH (eV) | Gibbs energy of reaction (eV) |
| --- | --- | --- | --- |
| C=CCOC(=O)Cc1ccc(C)cc1 + hydrogen chloride, Cl → Cc1ccc(CC(=O)OCC(C)Cl)cc1 | addition of hydrogen chloride to the C=C bond | -0.800 | -0.323 |
| C=CCOC(=O)Cc1ccc(C)cc1 + water, O → allyl alcohol, C=CCO + Cc1ccc(CC(=O)O)cc1 | hydrolysis of the C(=O)-O bond | 0.215 | 0.116 |
| C=CCOC(=O)Cc1ccc(C)cc1 + hydrogen, [H][H] → CCCOC(=O)Cc1ccc(C)cc1 | hydrogenation of the C=C bond | -1.370 | -0.995 |
| C=CCOC(=O)Cc1ccc(C)cc1 + hydrogen bromide, Br → Cc1ccc(CC(=O)OCC(C)Br)cc1 | addition of hydrogen bromide to the C=C bond | -0.885 | -0.402 |
| C=CCOC(=O)Cc1ccc(C)cc1 + hydrogen chloride, Cl → Cc1ccc(CC(=O)OCCCCl)cc1 | addition of hydrogen chloride to the C=C bond | -0.747 | -0.256 |
| C=CCOC(=O)Cc1ccc(C)cc1 + nitric acid, O[N+](=O)[O-] → C=CCOC(=O)Cc1ccc(C)cc1[N+](=O)[O-] + water, O | nitration of the aromatic ring with nitric acid | -1.253 | -1.183 |
| C=CCOC(=O)Cc1ccc(C)cc1 + water, O → Cc1ccc(CC(=O)OCCCO)cc1 | addition of water to the C=C bond | -0.471 | 0.023 |
| C=CCOC(=O)Cc1ccc(C)cc1 + 1,3-butadiene, C=CC=C → Cc1ccc(CC(=O)OCC2CC=CCC2)cc1 | Diels-Alder reaction with 1,3-butadiene | -1.810 | -1.143 |
| C=CCOC(=O)Cc1ccc(N)cc1 + water, O → CC(O)COC(=O)Cc1ccc(N)cc1 | addition of water to the C=C bond | -0.619 | -0.114 |
| C=CCOC(=O)Cc1ccc(N)cc1 + chlorine, ClCl → C=CC(Cl)OC(=O)Cc1ccc(N)cc1 + hydrogen chloride, Cl | chlorination of a saturated carbon | -1.281 | -1.253 |
| C=CCOC(=O)Cc1ccc(N)cc1 + chlorine, ClCl → C=CCOC(=O)Cc1ccc(N)cc1Cl + hydrogen chloride, Cl | chlorination of the aromatic ring | -1.283 | -1.255 |
| C=CCOC(=O)Cc1ccc(N)cc1 + hydrogen, [H][H] → CCCOC(=O)Cc1ccc(N)cc1 | hydrogenation of the C=C bond | -1.368 | -0.994 |
| C=CCOC(=O)Cc1ccc(N)cc1 + methane, C → C=CCOC(C)=O + Cc1ccc(N)cc1 | exchange of groups with methane | 0.122 | -0.061 |
| C=CCOC(=O)Cc1ccc(N)cc1 + nitric acid, O[N+](=O)[O-] → C=CCOC(=O)Cc1ccc(N)c([N+](=O)[O-])c1 + water, O | nitration of the aromatic ring with nitric acid | -1.369 | -1.312 |
| C=CCOC(=O)Cc1ccc(N)cc1 + bromine, BrBr → Nc1ccc(CC(=O)OCC(Br)CBr)cc1 | addition of bromine to the C=C bond | -1.263 | -0.733 |
| C=CCOC(=O)Cc1ccc(N)cc1 + chlorine, ClCl → C=CCOC(=O)Cc1ccc(N)c(Cl)c1 + hydrogen chloride, Cl | chlorination of the aromatic ring | -1.289 | -1.276 |
| C=CCOC(=O)Cc1ccc([N+](=O)[O-])cc1 + hydrogen, [H][H] → CCCOC(=O)Cc1ccc([N+](=O)[O-])cc1 | hydrogenation of the C=C bond | -1.395 | -1.011 |
| C=CCOC(=O)Cc1ccc([N+](=O)[O-])cc1 + hydrogen chloride, Cl → CC(Cl)COC(=O)Cc1ccc([N+](=O)[O-])cc1 | addition of hydrogen chloride to the C=C bond | -0.795 | -0.294 |
| C=CCOC(=O)Cc1ccc([N+](=O)[O-])cc1 + hydrogen bromide, Br → CC(Br)COC(=O)Cc1ccc([N+](=O)[O-])cc1 | addition of hydrogen bromide to the C=C bond | -0.885 | -0.378 |
| C=CCOC(=O)Cc1ccc([N+](=O)[O-])cc1 + methane, C → ethylene, C=C + CCOC(=O)Cc1ccc([N+](=O)[O-])cc1 | exchange of groups with methane | 0.147 | 0.105 |
| C=CCOC(=O)Cc1ccc([N+](=O)[O-])cc1 + 3 hydrogen, [H][H] → C=CCOC(=O)Cc1ccc(N)cc1 + 2 water, O | reduction of the nitro group with hydrogen | -4.766 | -4.621 |
| C=CCOC(=O)Cc1ccc([N+](=O)[O-])cc1 + water, O → O=C(Cc1ccc([N+](=O)[O-])cc1)OCCCO | addition of water to the C=C bond | -0.530 | 0.011 |
| C=CCOC(=O)Cc1ccc([N+](=O)[O-])cc1 + chlorine, ClCl → C=CCOC(=O)C(Cl)c1ccc([N+](=O)[O-])cc1 + hydrogen chloride, Cl | chlorination of a saturated carbon | -1.070 | -1.038 |
| C=CCOC(=O)Cc1ccc([N+](=O)[O-])cc1 + bromine, BrBr → O=C(Cc1ccc([N+](=O)[O-])cc1)OCC(Br)CBr | addition of bromine to the C=C bond | -1.315 | -0.760 |
| C=CCOC(=O)Cc1ccccc1 + nitric acid, O[N+](=O)[O-] → C=CCOC(=O)Cc1ccccc1[N+](=O)[O-] + water, O | nitration of the aromatic ring with nitric acid | -1.246 | -1.156 |
| C=CCOC(=O)Cc1ccccc1 + methane, C → C=CCOC(C)=O + toluene, Cc1ccccc1 | exchange of groups with methane | 0.095 | -0.079 |
| C=CCOC(=O)Cc1ccccc1 + hydrogen bromide, Br → CC(Br)COC(=O)Cc1ccccc1 | addition of hydrogen bromide to the C=C bond | -0.889 | -0.405 |
| C=CCOC(=O)Cc1ccccc1 + chlorine, ClCl → C=CC(Cl)OC(=O)Cc1ccccc1 + hydrogen chloride, Cl | chlorination of a saturated carbon | -1.276 | -1.249 |
| C=CCOC(=O)Cc1ccccc1 + chlorine, ClCl → C=CCOC(=O)Cc1ccc(Cl)cc1 + hydrogen chloride, Cl | chlorination of the aromatic ring | -1.270 | -1.241 |
| C=CCOC(=O)Cc1ccccc1 + water, O → allyl alcohol, C=CCO + carboxymethylbenzene, O=C(O)Cc1ccccc1 | hydrolysis of the C(=O)-O bond | 0.213 | 0.119 |
| C=CCOC(=O)Cc1ccccc1 + chlorine, ClCl → C=CCOC(=O)Cc1ccccc1Cl + hydrogen chloride, Cl | chlorination of the aromatic ring | -1.272 | -1.245 |
| C=CCOC(=O)Cc1ccccc1 + nitric acid, O[N+](=O)[O-] → C=CCOC(=O)Cc1ccc([N+](=O)[O-])cc1 + water, O | nitration of the aromatic ring with nitric acid | -1.299 | -1.242 |
| C=CCOC(=O)Cc1cccs1 + methane, C → C=CCOC=O + 2-ethylthiophene, CCc1cccs1 | exchange of groups with methane | 0.371 | 0.248 |
| C=CCOC(=O)Cc1cccs1 + water, O → O=C(Cc1cccs1)OCCCO | addition of water to the C=C bond | -0.397 | 0.082 |
| C=CCOC(=O)Cc1cccs1 + chlorine, ClCl → C=CCOC(=O)C(Cl)c1cccs1 + hydrogen chloride, Cl | chlorination of a saturated carbon | -1.068 | -1.038 |
| C=CCOC(=O)Cc1cccs1 + methane, C → ethylene, C=C + CCOC(=O)Cc1cccs1 | exchange of groups with methane | 0.171 | 0.120 |
| C=CCOC(=O)Cc1cccs1 + hydrogen bromide, Br → CC(Br)COC(=O)Cc1cccs1 | addition of hydrogen bromide to the C=C bond | -0.887 | -0.403 |
| C=CCOC(=O)Cc1cccs1 + hydrogen chloride, Cl → O=C(Cc1cccs1)OCCCCl | addition of hydrogen chloride to the C=C bond | -0.747 | -0.261 |
| C=CCOC(=O)Cc1cccs1 + hydrogen bromide, Br → O=C(Cc1cccs1)OCCCBr | addition of hydrogen bromide to the C=C bond | -0.808 | -0.316 |
| C=CCOC(=O)Cc1cccs1 + bromine, BrBr → O=C(Cc1cccs1)OCC(Br)CBr | addition of bromine to the C=C bond | -1.277 | -0.746 |
| C#CC(C=C)OC=N + methane, C → acetylene, C#C + C=CC(C)OC=N | exchange of groups with methane | 0.083 | 0.090 |
| C#CC(C=C)OC=N + methane, C → propyne, C#CC + C=CCOC=N | exchange of groups with methane | 0.010 | -0.052 |
| C#CC(C=C)OC=N + hydrogen bromide, Br → C#CC(OC=N)C(C)Br | addition of hydrogen bromide to the C=C bond | -0.861 | -0.391 |
| C#CC(C=C)OC=N + hydrogen chloride, Cl → C#CC(OC=N)C(C)Cl | addition of hydrogen chloride to the C=C bond | -0.776 | -0.309 |
| C#CC(C=C)OC=N + hydrogen, [H][H] → C#CC(C=C)OCN | hydrogenation of the C=N bond | -0.696 | -0.350 |
| C#CC(C=C)OC=N + hydrogen, [H][H] → C#CC(CC)OC=N | hydrogenation of the C=C bond | -1.412 | -1.039 |
| C#CC(C=C)OC=N + bromine, BrBr → C#CC(OC=N)C(Br)CBr | addition of bromine to the C=C bond | -1.224 | -0.727 |
| C#CC(C=C)OC=N + hydrogen bromide, Br → C#CC(CCBr)OC=N | addition of hydrogen bromide to the C=C bond | -0.801 | -0.347 |
| C#CCC(C=C)OC=N + water, O → C#CCC(OC=N)C(C)O | addition of water to the C=C bond | -0.569 | -0.047 |
| C#CCC(C=C)OC=N + 1,3-butadiene, C=CC=C → C#CCC(OC=N)C1CC=CCC1 | Diels-Alder reaction with 1,3-butadiene | -1.767 | -1.121 |
| C#CCC(C=C)OC=N + chlorine, ClCl → C#CC(Cl)C(C=C)OC=N + hydrogen chloride, Cl | chlorination of a saturated carbon | -1.105 | -1.076 |
| C#CCC(C=C)OC=N + methane, C → C#CCC(C)OC=N + ethylene, C=C | exchange of groups with methane | 0.131 | 0.092 |
| C#CCC(C=C)OC=N + methane, C → propyne, C#CC + C=CC(C)OC=N | exchange of groups with methane | 0.070 | 0.017 |
| C#CCC(C=C)OC=N + hydrogen, [H][H] → C#CCC(C=C)OCN | hydrogenation of the C=N bond | -0.660 | -0.328 |
| C#CCC(C=C)OC=N + chlorine, ClCl → C#CCC(Cl)(C=C)OC=N + hydrogen chloride, Cl | chlorination of a saturated carbon | -1.171 | -1.145 |
| C#CCC(C=C)OC=N + hydrogen bromide, Br → C#CCC(OC=N)C(C)Br | addition of hydrogen bromide to the C=C bond | -0.865 | -0.387 |
| C=CC(Br)OC=N + chlorine, ClCl → C=CC(Cl)(Br)OC=N + hydrogen chloride, Cl | chlorination of a saturated carbon | -1.029 | -1.012 |
| C=CC(Br)OC=N + hydrogen chloride, Cl → C=CC(Cl)OC=N + hydrogen bromide, Br | exchange of bromine for chlorine | 0.074 | 0.066 |
| C=CC(Br)OC=N + hydrogen chloride, Cl → N=COC(Br)CCCl | addition of hydrogen chloride to the C=C bond | -0.631 | -0.166 |
| C=CC(Br)OC=N + hydrogen bromide, Br → N=COC(Br)CCBr | addition of hydrogen bromide to the C=C bond | -0.806 | -0.334 |
| C=CC(Br)OC=N + methane, C → ethylene, C=C + CC(Br)OC=N | exchange of groups with methane | 0.190 | 0.150 |
| C=CC(Br)OC=N + 1,3-butadiene, C=CC=C → N=COC(Br)C1CC=CCC1 | Diels-Alder reaction with 1,3-butadiene | -1.784 | -1.126 |
| C=CC(Br)OC=N + water, O → CC(O)C(Br)OC=N | addition of water to the C=C bond | -0.538 | -0.013 |
| C=CC(Br)OC=N + hydrogen, [H][H] → CCC(Br)OC=N | hydrogenation of the C=C bond | -1.408 | -1.037 |